# Heats of reaction, calculated (isolated molecules, 298.15 K, ±0.6 kcal/mol)

reaction	heat of reaction (kcal/mol)	Gibbs energy of reaction (kcal/mol)	log10 K
C=Cc1nc(C#N)cs1 + water (O) ⇌ N#Cc1csc(CCO)n1	-8.9	2.7	-2.0
C=Cc1nc(C#N)cs1 + water (O) ⇌ CC(O)c1nc(C#N)cs1	-10.0	1.3	-1.0
C=Cc1nc(C#N)cs1 + hydrogen ([H][H]) ⇌ CCc1nc(C#N)cs1	-28.9	-20.4	14.9
C=Cc1nc(C#N)cs1 + hydrogen chloride (Cl) ⇌ N#Cc1csc(CCCl)n1	-12.7	-1.9	1.4